Electron affinities of radicals, calculated (gas phase, 298.15 K, from a machine-learned potential, ±3 kJ/mol)

radical: anion, electron affinity (kJ/mol)
OCc1c([N]O)ncn1CNC1CCC2CCSC21: OCc1c([N-]O)ncn1CNC1CCC2CCSC21, 119
[O]Nc1ncn(CNC2CCC3CCSC32)c1CO: [O-]Nc1ncn(CNC2CCC3CCSC32)c1CO, 135
OCc1c([N]C2CCCC3CCCC32)ccc2c1CCSC2: OCc1c([N-]C2CCCC3CCCC32)ccc2c1CCSC2, 219
OCc1c(NO)ncn1C[N]C1CCC2CCSC21: OCc1c(NO)ncn1C[N-]C1CCC2CCSC21, 234
[O]Cc1c(NC2CCCC3CCCC32)ccc2c1CCSC2: [O-]Cc1c(NC2CCCC3CCCC32)ccc2c1CCSC2, 267
[O]Cc1c(NO)ncn1CNC1CCC2CCSC21: [O-]Cc1c(NO)ncn1CNC1CCC2CCSC21, 298